Calculated positions (Å), relaxed molecules. Atoms in no particular order

H1: at (-2.409, -3.483, 2.036)
H2: at (-1.158, -3.622, 0.800)
C3: at (-1.159, -1.766, 1.833)
C4: at (-0.036, 1.211, -0.085)
C5: at (-1.366, -3.250, 1.806)
O6: at (1.492, 3.429, -3.543)
H7: at (-1.996, -4.763, 4.020)
H8: at (2.111, 5.036, -4.586)
H9: at (0.058, 2.266, 0.123)
C10: at (1.024, 2.986, -2.359)
C11: at (0.343, 0.768, -1.407)
H12: at (-0.459, -1.555, -0.123)
C13: at (-0.935, -4.645, 3.842)
C14: at (0.809, 1.530, -2.418)
O15: at (0.830, 3.720, -1.418)
H16: at (-0.258, -5.118, 4.539)
C17: at (-0.692, -1.044, 0.804)
C18: at (-0.497, 0.389, 0.886)
H19: at (2.476, 5.115, -2.839)
H20: at (-1.390, -1.263, 2.767)
H21: at (-0.750, 0.838, 1.839)
H22: at (0.584, -3.839, 2.652)
C23: at (1.739, 4.836, -3.588)
H24: at (1.056, 1.069, -3.363)
H25: at (0.821, 5.388, -3.402)
H26: at (0.246, -0.289, -1.620)
C27: at (-0.483, -3.946, 2.803)

SMILES: C=CC/C=C/C=C\C=C/C(=O)OC

---

N1: at (-0.751, 1.510, 1.070)
H2: at (2.381, 0.180, -0.655)
H3: at (1.606, -1.810, 1.025)
H4: at (-0.734, -1.785, 0.209)
O5: at (0.063, 1.054, -3.184)
N6: at (-2.154, 1.436, 2.973)
C7: at (-0.405, -0.951, 0.829)
H8: at (0.530, 1.658, -0.933)
H9: at (-0.845, -1.067, 1.820)
H10: at (-1.825, 0.297, -0.292)
O11: at (-0.937, -0.709, -2.410)
H12: at (1.424, -1.159, -1.287)
N13: at (-0.259, 0.302, -2.280)
N14: at (-1.504, 1.418, 2.044)
C15: at (1.426, -0.332, -0.578)
C16: at (0.251, 0.611, -0.909)
H17: at (1.449, -0.144, 1.580)
C18: at (-0.831, 0.349, 0.151)
C19: at (1.118, -0.859, 0.827)

SMILES: [N-]=[N+]=N[C@@H]1CCC[C@H]1[N+](=O)[O-]

---

C1: at (-1.220, -2.879, -0.523)
H2: at (0.589, 2.406, -0.389)
H3: at (2.214, 1.128, 1.022)
C4: at (-0.997, -2.026, -1.344)
H5: at (-1.405, -3.635, 0.198)
H6: at (-0.295, 0.326, 2.555)
O7: at (0.264, 0.376, -0.581)
H8: at (1.239, 2.253, 1.969)
C9: at (0.762, 0.187, 2.291)
C10: at (-0.706, -0.946, -2.285)
H11: at (-1.440, -0.942, -3.090)
H12: at (0.274, -1.110, -2.734)
H13: at (-0.492, 1.199, -2.314)
H14: at (0.590, -1.084, 0.846)
H15: at (1.335, 0.207, 3.216)
H16: at (-1.701, 0.601, -1.157)
C17: at (0.273, 1.548, 0.216)
O18: at (0.973, -1.093, 1.730)
C19: at (-0.714, 0.406, -1.592)
H20: at (-0.743, 1.748, 0.578)
C21: at (1.205, 1.329, 1.387)

SMILES: C#CCCOCCCO

---

C1: at (0.392, -1.285, 0.143)
N2: at (0.585, 0.090, -0.283)
H3: at (0.539, 3.283, -0.459)
C4: at (-2.147, -1.796, 0.759)
C5: at (0.666, 2.218, -0.513)
C6: at (0.060, 1.228, 0.216)
N7: at (1.518, 1.645, -1.404)
H8: at (-0.677, 1.229, 0.997)
N9: at (1.469, 0.353, -1.258)
C10: at (-1.002, -1.564, 0.469)
H11: at (1.023, -1.489, 1.008)
H12: at (-3.158, -2.006, 1.005)
H13: at (0.734, -1.907, -0.681)

SMILES: C#CCn1ccnn1

---

C1: at (-0.111, -1.536, 0.310)
H2: at (-3.263, -0.666, 0.278)
H3: at (-1.113, 2.824, 0.359)
H4: at (0.004, -1.578, 1.386)
P5: at (2.103, 0.358, -0.127)
H6: at (3.888, 1.449, 0.153)
C7: at (-2.274, -0.297, 0.542)
O8: at (1.270, 0.846, -1.375)
O9: at (-3.294, 1.799, -0.041)
O10: at (2.220, -1.198, -0.287)
H11: at (-2.120, -0.447, 1.612)
C12: at (-2.286, 1.201, 0.262)
H13: at (0.795, -1.952, -1.578)
O14: at (1.588, 0.873, 1.144)
O15: at (3.591, 0.753, -0.438)
N16: at (-1.054, 1.818, 0.326)
C17: at (1.038, -2.004, -0.518)
H18: at (0.435, 1.253, -1.089)
H19: at (-0.317, 1.411, 0.896)
C20: at (-1.190, -0.973, -0.233)
H21: at (1.350, -3.014, -0.266)
H22: at (-1.262, -0.916, -1.316)

SMILES: NC(=O)C/C=C/COP(=O)(O)O

---

H1: at (-1.044, -1.768, 3.771)
H2: at (-0.739, 2.043, -4.164)
H3: at (-1.457, 1.788, -2.561)
N4: at (-0.403, -0.586, -0.587)
C5: at (-0.835, -1.230, 1.727)
O6: at (-1.906, -1.721, 1.412)
C7: at (-0.526, 1.831, -3.119)
H8: at (0.645, -1.685, 3.211)
C9: at (0.531, 0.032, -1.366)
H10: at (-0.250, -0.199, 3.504)
H11: at (2.469, 0.919, -0.872)
H12: at (1.843, 0.151, 1.658)
S13: at (0.315, 0.227, -3.085)
C14: at (-0.341, -1.225, 3.147)
H15: at (0.121, 2.604, -2.714)
H16: at (-1.267, -0.995, -0.902)
C17: at (1.251, 0.011, 0.769)
C18: at (0.013, -0.610, 0.712)
C19: at (1.580, 0.412, -0.541)

SMILES: CSc1ccc(C(C)=O)[nH]1